## Calculated acidities (isolated molecules, 298.15 K, ±0.5 kcal/mol)

### N#CCC#CCS

ion formed: atom | deprotonation enthalpy (kcal/mol)
- N#CCC#CC[S-]: S | 343.2
- N#C[CH-]C#CCS: C | 345.8

### N#CCC#CC[N+](=O)[O-]

- N#CCC#C[CH-][N+](=O)[O-]: C | 333.5
- N#C[CH-]C#CC[N+](=O)[O-]: C | 336.8

### NC(=O)CC#CCBr

- [NH-]C(=O)CC#CCBr: N | 355.4

### NC(=O)CC#CCCl

- [NH-]C(=O)CC#CCCl: N | 355.5

### NC(=O)CC#CCO

- NC(=O)[CH-]C#CCO: C | 350.1
- [NH-]C(=O)CC#CCO: N | 352.7
- NC(=O)CC#CC[O-]: O | 354.3

### NCC#CCC(=O)O

- NCC#CCC(=O)[O-]: O | 338.9
- NCC#C[CH-]C(=O)O: C | 349.9
- [NH-]CC#CCC(=O)O: N | 383.8

### NCC#CCC(N)=O

- NCC#C[CH-]C(N)=O: C | 354.6
- [NH-]C(=O)CC#CCN: N | 357.0

### NCC#CCC1CC1

- [NH-]CC#CCC1CC1: N | 392.0

### NCC#CCCO

- NCC#CCC[O-]: O | 371.6
- [NH-]CC#CCCO: N | 381.5

### NCC#CCN

- [NH-]CC#CCN: N | 391.3

### NCCC#CCBr

- [NH-]CCC#CCBr: N | 388.1

### NCCC#CCC=O

- NCCC#C[CH-]C=O: C | 346.0
- [NH-]CCC#CCC=O: N | 389.1